Enthalpies of isomers, computed (isolated molecules, 298.15 K)

C21H28N2 (±1.4 kJ/mol):

isomer	enthalpy above the lowest of these (kJ/mol)
CN(c1cnc2ccccc2c1)[C@H]1CCC[C@@H]2CCCCC[C@H]21	23.3
CN(c1cnc2ccccc2c1)[C@H]1CCC[C@@H]2CCCCC[C@@H]21	15.2
CN(c1cnc2ccccc2c1)[C@H]1CCC[C@H]2CCCCC[C@@H]21	0.0
CN(c1cnc2ccccc2c1)[C@H]1CCC[C@H]2CCCCC[C@H]21	16.2

C9H11NO4 (±1 kJ/mol):

isomer	enthalpy above the lowest of these (kJ/mol)
C[C@H](O)[C@H](O)c1ccc([N+](=O)[O-])cc1	1.2
C[C@H](O)[C@@H](O)c1ccc([N+](=O)[O-])cc1	0.0

C6H5FO2 (±0.8 kJ/mol):

isomer	enthalpy above the lowest of these (kJ/mol)
C#C/C=C/C(=O)OCF	0.0
C#C/C=C\C(=O)OCF	10.4

C8H12 (±1.5 kJ/mol):

isomer	enthalpy above the lowest of these (kJ/mol)
C=CC(=C)/C=C/CC	69.0
C1=C[C@H](C2CC2)CC1	53.8
C#CCCCCC=C	146.1
C=CC(=C)C1CCC1	96.2
propynylcyclopentane (CC#CC1CCCC1)	69.0
C1C[C@H]2[C@@H]3CC[C@]23C1	88.9
C(=C/C1CC1)/C1CC1	143.6
C=CC1=CCC[C@H]1C	0.0

C6H10N2O4S2 (±3 kJ/mol):

isomer	enthalpy above the lowest of these (kJ/mol)
CS(=O)(=O)[C@H](CO)Nc1cnc(S)o1	66.8
CS(=O)(=O)[C@](N)(O)c1nc(CO)cs1	0.0

C17H22N2O2 (±1.3 kJ/mol):

isomer	enthalpy above the lowest of these (kJ/mol)
NC(=O)[C@]12CCN[C@H]1CC[C@H]2CCc1ccccc1C=O	0.0
NC(=O)[C@]12CCN[C@@H]1CC[C@H]2CCc1ccccc1C=O	49.8
NC(=O)[C@]12CCN[C@@H]1CC[C@@H]2CCc1ccccc1C=O	50.9
NC(=O)[C@]12CCN[C@H]1CC[C@@H]2CCc1ccccc1C=O	10.2

C7H10N2S (±0.8 kJ/mol):

isomer	enthalpy above the lowest of these (kJ/mol)
C=C[C@H](CC#N)S/C=C\N	0.0
C=C[C@H](CC#N)S/C=C/N	15.2

C13H22N4O4S2 (±1.4 kJ/mol):

isomer	enthalpy above the lowest of these (kJ/mol)
CN[C@H]1NCC[C@@H]1NOCOc1snc2c1[C@@H](S(C)(=O)=O)CC2	5.1
CN[C@H]1NCC[C@H]1NOCOc1snc2c1[C@H](S(C)(=O)=O)CC2	0.0
CN[C@H]1NCC[C@H]1NOCOc1snc2c1[C@@H](S(C)(=O)=O)CC2	0.6
CN[C@H]1NCC[C@@H]1NOCOc1snc2c1[C@H](S(C)(=O)=O)CC2	6.8